Calculated positions (Å), molecules relaxed and distorted. Atoms in the order of the SMILES, hydrogens last

C=C[C@H](OC/C=C/S)OC(F)(F)F

Relaxed:
atom x y z
C1 -0.82 2.40 1.73
C2 -1.11 2.05 0.48
C3 -0.71 0.73 -0.08
O4 -0.09 0.94 -1.29
C5 0.59 -0.21 -1.81
C6 1.84 -0.50 -1.04
C7 2.02 -1.64 -0.37
S8 3.42 -2.11 0.57
O9 -1.91 -0.06 -0.34
C10 -2.15 -1.07 0.50
F11 -2.21 -0.68 1.78
F12 -1.19 -2.02 0.44
F13 -3.30 -1.63 0.18
H14 -1.11 3.36 2.13
H15 -0.28 1.73 2.39
H16 -1.65 2.70 -0.19
H17 -0.08 0.16 0.61
H18 0.82 0.05 -2.84
H19 -0.07 -1.08 -1.80
H20 2.60 0.27 -1.03
H21 1.25 -2.40 -0.36
H22 4.13 -0.99 0.35

5.20 eV higher:
atom x y z
C1 -0.83 2.35 1.77
C2 -0.96 2.00 0.45
C3 -0.74 0.64 -0.09
O4 -0.17 0.99 -1.32
C5 0.46 -0.17 -1.80
C6 1.89 -0.60 -1.18
C7 2.07 -1.52 -0.42
S8 3.48 -2.19 0.58
O9 -1.98 -0.04 -0.49
C10 -2.17 -0.92 0.62
F11 -2.25 -0.69 1.76
F12 -1.25 -2.14 0.28
F13 -3.30 -1.64 0.32
H14 -1.11 3.56 1.98
H15 -0.34 1.73 2.40
H16 -1.56 2.62 -0.22
H17 -0.07 0.16 0.66
H18 0.70 0.21 -2.78
H19 -0.24 -1.06 -1.95
H20 2.62 0.41 -1.08
H21 1.28 -2.33 -0.24
H22 4.07 -0.97 0.39

CC(=O)/C=C\[C@H]1C[C@H]1OC(C)=O

Relaxed:
atom x y z
C1 -0.68 3.99 0.91
C2 -0.88 2.50 1.03
O3 -1.17 1.99 2.10
C4 -0.69 1.73 -0.22
C5 -0.70 0.39 -0.34
C6 -0.89 -0.60 0.72
C7 -1.70 -1.85 0.38
C8 -0.24 -1.95 0.57
O9 0.49 -2.22 -0.61
C10 1.82 -1.93 -0.53
C11 2.50 -2.23 -1.83
O12 2.34 -1.51 0.47
H13 -1.39 4.39 0.19
H14 -0.81 4.46 1.87
H15 0.32 4.20 0.52
H16 -0.52 2.32 -1.11
H17 -0.55 -0.01 -1.34
H18 -0.98 -0.22 1.72
H19 -2.35 -2.24 1.14
H20 -2.06 -1.93 -0.64
H21 0.18 -2.40 1.45
H22 2.12 -1.55 -2.59
H23 3.57 -2.09 -1.71
H24 2.28 -3.24 -2.14

1.36 eV higher:
atom x y z
C1 -0.64 4.00 0.93
C2 -0.91 2.58 0.97
O3 -1.17 1.92 2.06
C4 -0.68 1.73 -0.25
C5 -0.74 0.39 -0.31
C6 -0.81 -0.59 0.69
C7 -1.79 -1.85 0.38
C8 -0.26 -1.99 0.61
O9 0.54 -2.24 -0.61
C10 1.82 -1.89 -0.51
C11 2.52 -2.19 -1.80
O12 2.39 -1.53 0.50
H13 -1.38 4.37 0.16
H14 -0.79 4.45 1.82
H15 0.41 4.21 0.49
H16 -0.48 2.33 -1.07
H17 -0.54 0.03 -1.31
H18 -0.91 -0.19 1.74
H19 -2.35 -2.27 1.19
H20 -2.05 -1.87 -0.68
H21 0.17 -2.47 1.51
H22 2.20 -1.55 -2.60
H23 3.56 -2.08 -1.68
H24 2.23 -3.23 -2.15